Calculated forces (±0.00018 hartree/bohr), one bond to hydrogen stretched or pressed. Atoms in the order of the SMILES, hydrogens last

| molecule | bond | relaxed length (bohr) | length (bohr) | force on H, away from its neighbour (hartree/bohr) | energy above the relaxed shape (hartree) |
| --- | --- | --- | --- | --- | --- |
| COC(CC#N)(OC)c1ccc(N)cc1 | N13–H26 | 1.902 | 1.751 | 0.0909 | 0.0062 |